Calculated heats of reaction (isolated molecules, 298.15 K, from a machine-learned potential, ±0.6 kcal/mol)

| reaction | type | heat of reaction (kcal/mol) | Gibbs energy of reaction (kcal/mol) |
| --- | --- | --- | --- |
| CCCC(=O)CCO + methane (C) → ethane (CC) + CCC(=O)CCO | exchange of groups with methane | 2.5 | 1.6 |
| CCCC(=O)CCO + water (O) → CCCC(O)(O)CCO | hydration of the carbonyl group | -4.8 | 7.2 |